# Calculated reaction energies (isolated molecules, 298.15 K, ±0.7 kcal/mol)

reaction: type, reaction enthalpy (kcal/mol)
- Nc1ccnc(C(F)(F)F)c1 + ClCl (chlorine) ⇌ Nc1cc(C(F)(F)F)ncc1Cl + Cl (hydrogen chloride): chlorination of the aromatic ring, -29.3
- Nc1ccnc(C(F)(F)F)c1 + ClCl (chlorine) ⇌ Nc1ccnc(C(F)(F)F)c1Cl + Cl (hydrogen chloride): chlorination of the aromatic ring, -25.8
- C#CNC(=O)NOC(F)(F)F + [H][H] (hydrogen) ⇌ C=CNC(=O)NOC(F)(F)F: hydrogenation of the C#C bond to C=C, -49.8
- C#CNC(=O)NOC(F)(F)F + O (water) ⇌ C#CN (aminoacetylene) + O=C(O)NOC(F)(F)F: hydrolysis of the C(=O)-N bond, 1.6